**Binding of pairs of molecules (calculated, gas phase, best geometry found, against the relaxed molecules far apart, from a machine-learned potential, ±0.004 eV)**

pair,interaction energy (eV)
CS(C)(=O)=O with c1ccc2[nH]ccc2c1,-0.418
CS(C)(=O)=O with F,-0.446
c1cnc[nH]1 with CS(C)(=O)=O,-0.391